# Molecules heated until they break, 1.5 ps at each temperature, computed

| SMILES | first breaks at (K) | bonds broken | pieces |
| --- | --- | --- | --- |
| C=CC1CC12CC2C(=O)NC12CC3CC(CC(C3)C1)C2 | 3200 | 3 C–C | C14H19NO and C4H6 |
| FSSNB1N(NSSF)BNBN1NSSF | 3200 | 2 N–S | B3H6N6S2F and 2 S2F |
| O=[N+]([O-])Sc1ccc2c(c1)C1c3ccc(S[N+](=O)[O-])cc3C2c2cc(S[N+](=O)[O-])ccc21 | 1800 | N–S | C20H11N2O4S3 and NO2 |
| O=[N+]([O-])c1cc([N+](=O)[O-])c([N+](=O)[O-])s1 | 3200 | 2 C–N | C4HNO2S and 2 NO2 |
| O=[N+]([O-])C(F)(F)N(C(F)(F)[N+](=O)[O-])C(F)(F)[N+](=O)[O-] | 2500 | 2 C–N | C2F4N2O2, CF2NO2 and NO2 |
| N[PH]1=N[PH2]=NP(N)(N)=N1 | none up to 4000 | none | P3H9N6 |
| O=C(P)NNC12CC(NO)(C1)C2 | 4000 | 3 C–C, C–N, N–H and N–N | CH3NOP, C3H4, C2H2N, H2NO and H |
| c1ccc2c(c1)C1c3ccc(OC4CC4)cc3C2c2ccc(OC3CC3)cc21 | 4000 | 2 C–C and C–O | C23H17O2 and C3H5 |